Conformers, calculated (isolated molecules, atoms numbered as in the SMILES, hydrogens last, machine-learned potential, ±0.004 eV)

C=CC1CCCCCC1

| conformer | shape | relative energy (eV) |
| --- | --- | --- |
| 1 | C1-C2-C3-C4 -118° | 0.000 |
| 2 | C1-C2-C3-C4 -117° | 0.013 |
| 3 | C1-C2-C3-C4 1° | 0.017 |
| 4 | C1-C2-C3-C4 109° | 0.040 |
| 5 | C1-C2-C3-C4 -117° | 0.129 |

O=C(O[C@H]1CCCCc2cccc(F)c21)c1ncccn1

| conformer | shape | relative energy (eV) |
| --- | --- | --- |
| 1 | O1-C2-O3-C4 3°; C2-O3-C4-C5 75°; O1-C2-C16-N17 30° | 0.000 |
| 2 | O1-C2-O3-C4 -6°; C2-O3-C4-C5 164°; O1-C2-C16-N17 -31° | 0.002 |
| 3 | O1-C2-O3-C4 -2°; C2-O3-C4-C5 162°; O1-C2-C16-N17 -162° | 0.032 |
| 4 | O1-C2-O3-C4 4°; C2-O3-C4-C5 76°; O1-C2-C16-N17 -142° | 0.115 |

CCn1nncc1N(C)[C@]12CCCC[C@]1([Si](C)(C)C)SCC2

| conformer | shape | relative energy (eV) |
| --- | --- | --- |
| 1 | C1-C2-N3-N4 -65°; C6-C7-N8-C9 93°; C7-N8-C10-C11 -46°; C14-C15-Si16-C17 -59°; N8 on C10 axial; C22 on C10 equatorial; Si16 on C15 axial; S20 on C15 equatorial | 0.000 |
| 2 | C1-C2-N3-N4 -71°; C6-C7-N8-C9 -59°; C7-N8-C10-C11 -171°; C14-C15-Si16-C17 -42°; N8 on C10 axial; C22 on C10 equatorial; Si16 on C15 axial; S20 on C15 equatorial | 0.037 |
| 3 | C1-C2-N3-N4 -67°; C6-C7-N8-C9 -89°; C7-N8-C10-C11 -56°; C14-C15-Si16-C17 -157°; N8 on C10 axial; C22 on C10 equatorial; Si16 on C15 axial; S20 on C15 equatorial | 0.068 |
| 4 | C1-C2-N3-N4 -102°; C6-C7-N8-C9 64°; C7-N8-C10-C11 95°; C14-C15-Si16-C17 -157°; N8 on C10 axial; C22 on C10 equatorial; Si16 on C15 axial; S20 on C15 equatorial | 0.106 |